**Effects of one substituent (computed, isolated molecules, 298.15 K, machine-learned potential, ±1.8 kJ/mol)**

Bond dissociation enthalpy

substituent,molecule,product,bond dissociation enthalpy (kJ/mol)
trimethylsilyl,C[Si](C)(C)c1cc(CCl)on1,C[Si](C)(C)c1[c]c(CCl)on1 + [H],506.8
2-hydroxyethyl,OCCc1cc(CCl)on1,OCCc1[c]c(CCl)on1 + [H],509.0
4-pyridyl,ClCc1cc(-c2ccncc2)no1,ClCc1[c]c(-c2ccncc2)no1 + [H],509.1
chloromethyl,ClCc1cc(CCl)on1,ClCc1[c]c(CCl)on1 + [H],510.5
H,ClCc1ccno1,ClCc1[c]cno1 + [H],511.0
nitro,O=[N+]([O-])c1cc(CCl)on1,O=[N+]([O-])c1[c]c(CCl)on1 + [H],516.4

Deprotonation enthalpy

substituent,molecule,product,deprotonation enthalpy (kJ/mol)
nitro,O=C(C[SiH3])[N+](=O)[O-],O=C([CH-][SiH3])[N+](=O)[O-],1378.9
carboxy,O=C(O)C(=O)C[SiH3],O=C(O)C(=O)[CH-][SiH3],1387.9
chloro,O=C(Cl)C[SiH3],O=C(Cl)[CH-][SiH3],1417.3
silyl,O=C([SiH3])C[SiH3],O=C([SiH3])[CH-][SiH3],1437.8
chloromethyl,O=C(C[SiH3])CCl,O=C([CH-][SiH3])CCl,1442.5
hydroxymethyl,O=C(CO)C[SiH3],O=C([CH-][SiH3])CO,1445.4
phenoxy,O=C(C[SiH3])Oc1ccccc1,O=C([CH-][SiH3])Oc1ccccc1,1459.8
vinyl,C=CC(=O)C[SiH3],C=CC(=O)[CH-][SiH3],1463.5
H,O=CC[SiH3],O=C[CH-][SiH3],1470.4
hydroxy,O=C(O)C[SiH3],O=C(O)[CH-][SiH3],1479.3
methoxy,COC(=O)C[SiH3],COC(=O)[CH-][SiH3],1493.2
amino,NC(=O)C[SiH3],NC(=O)[CH-][SiH3],1504.0
dimethylamino,CN(C)C(=O)C[SiH3],CN(C)C(=O)[CH-][SiH3],1506.7